**Reaction thermochemistry, computed (isolated molecules, 298.15 K, from a machine-learned potential, ±3 kJ/mol)**

reaction                                                                               type                                              heat of reaction (kJ/mol)
O=C(NC(S)C(=O)O)c1ccccc1 + C ⇌ CC(S)NC(=O)c1ccccc1 + O=CO                              exchange of groups with methane                   24
O=C(NC(S)C(=O)O)c1ccccc1 + CO ⇌ COC(=O)C(S)NC(=O)c1ccccc1 + O                          esterification with methanol                      -22
O=C(NC(S)C(=O)O)c1ccccc1 + O ⇌ NC(S)C(=O)O + O=C(O)c1ccccc1                            hydrolysis of the C(=O)-N bond                    16
O=C(NC(S)C(=O)O)c1ccccc1 + ClCl ⇌ O=C(NC(S)C(=O)O)c1ccc(Cl)cc1 + Cl                    chlorination of the aromatic ring                 -112
O=C(NC(S)C(=O)O)c1ccccc1 + CN ⇌ CNC(=O)C(S)NC(=O)c1ccccc1 + O                          condensation of the acid with methylamine         -43
O=C(NC(S)C(=O)O)c1ccccc1 ⇌ O=C(NCS)c1ccccc1 + O=C=O                                    loss of carbon dioxide                            -32
O=C(NC(S)C(=O)O)c1ccccc1 + O[N+](=O)[O-] ⇌ O=C(NC(S)C(=O)O)c1cccc([N+](=O)[O-])c1 + O  nitration of the aromatic ring with nitric acid   -114
O=C(NC(S)C(=O)O)c1ccccc1 + C ⇌ Cc1ccccc1 + O=CNC(S)C(=O)O                              exchange of groups with methane                   48
O=C(NC(S)C1CC1)c1ccccc1 + [H][H] ⇌ CCCC(S)NC(=O)c1ccccc1                               opening of the three-membered ring with hydrogen  -145
O=C(NC(S)C1CC1)c1ccccc1 + O[N+](=O)[O-] ⇌ O=C(NC(S)C1CC1)c1ccc([N+](=O)[O-])cc1 + O    nitration of the aromatic ring with nitric acid   -123
O=C(NC(S)C1CC1)c1ccccc1 + ClCl ⇌ O=C(NC(S)(Cl)C1CC1)c1ccccc1 + Cl                      chlorination of a saturated carbon                -110
O=C(NC(S)C1CC1)c1ccccc1 + C ⇌ CC1CC1 + O=C(NCS)c1ccccc1                                exchange of groups with methane                   25
O=C(NC(S)C1CC1)c1ccccc1 + ClCl ⇌ O=C(NC(S)C1(Cl)CC1)c1ccccc1 + Cl                      chlorination of a saturated carbon                -122
O=C(NC(S)C1CC1)c1ccccc1 + ClCl ⇌ O=C(NC(S)C1CC1)c1ccc(Cl)cc1 + Cl                      chlorination of the aromatic ring                 -118
O=C(NC(S)C1CC1)c1ccccc1 + C ⇌ Cc1ccccc1 + O=CNC(S)C1CC1                                exchange of groups with methane                   38
O=C(NC(S)C1CC1)c1ccccc1 + O ⇌ NC(S)C1CC1 + O=C(O)c1ccccc1                              hydrolysis of the C(=O)-N bond                    23